# Conformers (calculated, isolated molecules, atoms numbered as in the SMILES, hydrogens last, ±0.1 kcal/mol)

## C=CCC(=C)/C=C\Br

| conformer | shape | ΔE (kcal/mol) |
| --- | --- | --- |
| 1 | C1-C2-C3-C4 -14°; C2-C3-C4-C5 106°; C3-C4-C6-C7 -6° | 0.00 |
| 2 | C1-C2-C3-C4 118°; C2-C3-C4-C5 -12°; C3-C4-C6-C7 10° | 0.03 |
| 3 | C1-C2-C3-C4 119°; C2-C3-C4-C5 112°; C3-C4-C6-C7 -141° | 0.19 |
| 4 | C1-C2-C3-C4 -122°; C2-C3-C4-C5 108°; C3-C4-C6-C7 -13° | 0.25 |
| 5 | C1-C2-C3-C4 -131°; C2-C3-C4-C5 -107°; C3-C4-C6-C7 24° | 0.72 |

## N[C@@H]1[C@H]2CC[C@@H](CCO)O[C@@H]12

| conformer | shape | ΔE (kcal/mol) |
| --- | --- | --- |
| 1 | H12-N1-C2-C3 158°; C5-C6-C7-C8 62°; C6-C7-C8-O9 70°; C7-C8-O9-H25 -41°; hydrogen bond O9-H···O10 1.95 Å | 0.00 |
| 2 | H12-N1-C2-C3 -82°; C5-C6-C7-C8 -177°; C6-C7-C8-O9 66°; C7-C8-O9-H25 -172° | 1.04 |
| 3 | H12-N1-C2-C3 22°; C5-C6-C7-C8 179°; C6-C7-C8-O9 -74°; C7-C8-O9-H25 46°; hydrogen bond O9-H···O10 1.98 Å | 1.07 |
| 4 | H12-N1-C2-C3 158°; C5-C6-C7-C8 179°; C6-C7-C8-O9 175°; C7-C8-O9-H25 173° | 1.69 |
| 5 | H12-N1-C2-C3 158°; C5-C6-C7-C8 -66°; C6-C7-C8-O9 -57°; C7-C8-O9-H25 -62° | 2.23 |

## N[C@@H]1[C@H]2CC[C@@H](CCO)O[C@H]12

| conformer | shape | ΔE (kcal/mol) |
| --- | --- | --- |
| 1 | H12-N1-C2-C3 45°; C5-C6-C7-C8 179°; C6-C7-C8-O9 -75°; C7-C8-O9-H25 48°; hydrogen bond O9-H···O10 1.97 Å | 0.00 |
| 2 | H12-N1-C2-C3 154°; C5-C6-C7-C8 73°; C6-C7-C8-O9 75°; C7-C8-O9-H25 -46°; hydrogen bond O9-H···O10 1.96 Å | 0.75 |
| 3 | H12-N1-C2-C3 -87°; C5-C6-C7-C8 168°; C6-C7-C8-O9 47°; C7-C8-O9-H25 -74° | 1.01 |
| 4 | H12-N1-C2-C3 -74°; C5-C6-C7-C8 -174°; C6-C7-C8-O9 64°; C7-C8-O9-H25 69° | 2.22 |
| 5 | H12-N1-C2-C3 46°; C5-C6-C7-C8 -178°; C6-C7-C8-O9 176°; C7-C8-O9-H25 173° | 2.38 |